Electron affinities of radicals (calculated, gas phase, 298.15 K, machine-learned potential, ±0.6 kcal/mol)

radical: anion, electron affinity (kcal/mol)
- CC(C)C1OC1c1ccc([NH])cc1: CC(C)C1OC1c1ccc([NH-])cc1, 41.3
- CC[CH]C(=O)OCF: CC[CH-]C(=O)OCF, 45.4
- COc1cccc(C(=O)[CH]Cl)c1: COc1cccc(C(=O)[CH-]Cl)c1, 53.2
- C#Cc1c(CN)c(N=CC2SC2S)cc(C(=O)O)c1[N]O: C#Cc1c(CN)c(N=CC2SC2S)cc(C(=O)O)c1[N-]O, 62.0
- [C]#Cc1c(CN)c(N=CC2SC2S)cc(C(=O)O)c1NO: [C-]#Cc1c(CN)c(N=CC2SC2S)cc(C(=O)O)c1NO, 79.4
- [O]B(O)N1CCCC2SCC(CCCn3cnnn3)CC21: [O-]B(O)N1CCCC2SCC(CCCn3cnnn3)CC21, 80.2